**Bonds broken and formed (calculated, gas phase, 298.15 K, bond dissociation enthalpies in kJ/mol, from a machine-learned potential, ±1.9 kJ/mol)**

CC(=O)COC(C)=S + hydrogen sulfide, S → CC(=O)CS + CC(O)=S
Broken: C-O in CC(=O)COC(C)=S 238, S-H in hydrogen sulfide, S 380
Formed: C-S in CC(=O)CS 286, O-H in CC(O)=S 354
ΔH = 618 - 640 = -22 kJ/mol

CC(C)(F)CN + hydrogen fluoride, F → CC(C)(F)CF + ammonia, N
Broken: C-N in CC(C)(F)CN 366, F-H in hydrogen fluoride, F 570
Formed: C-F in CC(C)(F)CF 473, N-H in ammonia, N 449
ΔH = 936 - 922 = 14 kJ/mol

ClC1CCNC1 + chlorine, ClCl → ClC1CCN(Cl)C1 + hydrogen chloride, Cl
Broken: N-H in ClC1CCNC1 382, Cl-Cl in chlorine, ClCl 242
Formed: N-Cl in ClC1CCN(Cl)C1 227, H-Cl in hydrogen chloride, Cl 431
ΔH = 624 - 658 = -34 kJ/mol

COCC(N)CF + hydrogen, [H][H] → COCC(C)N + hydrogen fluoride, F
Broken: C-F in COCC(N)CF 473, H-H in hydrogen, [H][H] 435
Formed: C-H in COCC(C)N 427, F-H in hydrogen fluoride, F 570
ΔH = 908 - 997 = -89 kJ/mol

C#CCOC1CC1 + chlorine, ClCl → hydrogen chloride, Cl + C#CCOC1(Cl)CC1
Broken: H-C in C#CCOC1CC1 435, Cl-Cl in chlorine, ClCl 242
Formed: H-Cl in hydrogen chloride, Cl 431, C-Cl in C#CCOC1(Cl)CC1 374
ΔH = 677 - 805 = -128 kJ/mol